## Calculated geometry and vibrations (gas phase, Å, at the energy minimum)

### N#CC/C=C/C=C/C=C/c1ccco1, C12H11NO

Vibrational wavenumbers, cm⁻¹: 34, 41, 42, 86, 96, 146, 168, 184, 247, 256, 288, 333, 357, 396, 417, 482, 548, 603, 678, 679, 747, 769, 773, 808, 851, 879, 882, 894, 899, 945, 947, 963, 988, 1027, 1032, 1039, 1102, 1167, 1169, 1188, 1209, 1239, 1246, 1283, 1299, 1320, 1325, 1337, 1350, 1380, 1427, 1473, 1524, 1594, 1656, 1673, 1702, 2302, 3045, 3079, 3142, 3146, 3154, 3163, 3167, 3174, 3259, 3270, 3292
Zero-point energy: 516.7 kJ/mol
Entropy at 298.15 K (vibrations below 60 cm^-1 counted as 60): 488.5 J/(mol K)
Rotational constants (GHz): 3.165, 0.168, 0.160

25
C12H11NO
N -4.671 3.293 -1.851
C -4.885 2.195 -1.564
C -5.135 0.802 -1.196
C -3.898 0.074 -0.748
C -2.670 0.605 -0.678
C -1.507 -0.134 -0.240
C -0.272 0.405 -0.173
C 0.894 -0.321 0.262
C 2.122 0.231 0.324
C 3.310 -0.457 0.752
C 4.607 -0.047 0.870
C 5.347 -1.170 1.347
C 4.449 -2.177 1.484
O 3.204 -1.764 1.127
H -5.579 0.299 -2.057
H -5.889 0.789 -0.408
H -4.053 -0.961 -0.468
H -2.520 1.642 -0.961
H -1.649 -1.171 0.047
H -0.136 1.442 -0.461
H 0.764 -1.358 0.550
H 2.263 1.266 0.039
H 4.977 0.937 0.641
H 6.399 -1.224 1.558
H 4.529 -3.198 1.805

### N#CC/C=C/C=C\C=C/c1ccco1, C12H11NO

Vibrational wavenumbers, cm⁻¹: 24, 39, 52, 66, 99, 162, 165, 183, 211, 265, 278, 355, 386, 413, 501, 527, 604, 661, 669, 674, 747, 756, 767, 794, 828, 843, 881, 885, 901, 942, 964, 968, 994, 1017, 1018, 1037, 1044, 1106, 1151, 1186, 1228, 1238, 1242, 1271, 1298, 1319, 1344, 1362, 1409, 1431, 1459, 1473, 1528, 1583, 1637, 1668, 1697, 2302, 3046, 3081, 3155, 3161, 3168, 3178, 3192, 3222, 3258, 3269, 3292
Zero-point energy: 518.4 kJ/mol
Entropy at 298.15 K (vibrations below 60 cm^-1 counted as 60): 487.4 J/(mol K)
Rotational constants (GHz): 2.259, 0.218, 0.199

25
C12H11NO
N 3.910 -2.272 2.459
C 4.065 -1.126 2.468
C 4.234 0.326 2.460
C 3.120 1.046 1.752
C 2.063 0.458 1.177
C 1.019 1.209 0.510
C -0.077 0.692 -0.092
C -0.391 -0.716 -0.173
C -1.470 -1.277 -0.766
C -2.571 -0.661 -1.459
C -3.658 -1.239 -2.054
C -4.443 -0.179 -2.596
C -3.781 0.965 -2.294
O -2.642 0.695 -1.604
H 4.307 0.665 3.495
H 5.193 0.555 1.992
H 3.215 2.126 1.728
H 1.987 -0.622 1.212
H 1.140 2.286 0.501
H -0.771 1.381 -0.549
H 0.304 -1.407 0.285
H -1.549 -2.356 -0.734
H -3.861 -2.295 -2.094
H -5.369 -0.255 -3.136
H -3.974 2.003 -2.489

### N#CC/C=C/C=C/C=C/c1ccncc1, C13H12N2

Vibrational wavenumbers, cm⁻¹: 20, 32, 39, 74, 88, 134, 170, 174, 231, 239, 288, 306, 352, 370, 384, 410, 465, 536, 537, 625, 676, 682, 744, 771, 813, 861, 866, 877, 883, 902, 948, 964, 978, 992, 1003, 1007, 1029, 1039, 1090, 1108, 1166, 1174, 1213, 1236, 1239, 1250, 1266, 1288, 1325, 1332, 1338, 1351, 1367, 1390, 1445, 1473, 1530, 1596, 1637, 1649, 1676, 1702, 2303, 3047, 3081, 3144, 3148, 3148, 3155, 3162, 3164, 3172, 3175, 3192, 3203
Zero-point energy: 564.9 kJ/mol
Entropy at 298.15 K (vibrations below 60 cm^-1 counted as 60): 503.0 J/(mol K)
Rotational constants (GHz): 2.653, 0.145, 0.138

27
C13H12N2
N 3.466 5.246 -0.262
C 4.070 4.262 -0.309
C 4.805 3.000 -0.368
C 3.913 1.792 -0.304
C 2.579 1.824 -0.198
C 1.755 0.637 -0.139
C 0.411 0.680 -0.035
C -0.425 -0.494 0.028
C -1.765 -0.431 0.133
C -2.680 -1.567 0.207
C -4.054 -1.340 0.294
C -4.927 -2.419 0.360
N -4.534 -3.694 0.350
C -3.216 -3.909 0.269
C -2.266 -2.903 0.196
H 5.392 2.990 -1.288
H 5.523 2.985 0.455
H 4.428 0.840 -0.350
H 2.069 2.781 -0.153
H 2.255 -0.326 -0.179
H -0.083 1.645 0.006
H 0.077 -1.454 -0.011
H -2.231 0.549 0.168
H -4.441 -0.331 0.307
H -5.994 -2.250 0.425
H -2.907 -4.946 0.263
H -1.220 -3.166 0.133

### N#CC/C=C/C=C/C=C\c1ccncc1, C13H12N2

Vibrational wavenumbers, cm⁻¹: 28, 30, 42, 79, 99, 145, 150, 200, 220, 258, 294, 313, 356, 387, 407, 451, 468, 518, 555, 662, 676, 712, 748, 766, 788, 815, 864, 883, 886, 895, 961, 964, 984, 993, 1004, 1008, 1030, 1038, 1090, 1101, 1109, 1180, 1213, 1224, 1239, 1243, 1253, 1284, 1325, 1329, 1340, 1360, 1371, 1438, 1452, 1472, 1529, 1591, 1628, 1648, 1675, 1700, 2303, 3047, 3081, 3142, 3148, 3155, 3163, 3169, 3172, 3174, 3176, 3193, 3204
Zero-point energy: 565.9 kJ/mol
Entropy at 298.15 K (vibrations below 60 cm^-1 counted as 60): 499.4 J/(mol K)
Rotational constants (GHz): 1.122, 0.216, 0.186

27
C13H12N2
N 3.739 2.452 -2.553
C 3.102 1.913 -3.352
C 2.280 1.219 -4.342
C 1.142 0.448 -3.735
C 0.884 0.352 -2.425
C -0.224 -0.410 -1.891
C -0.478 -0.520 -0.572
C -1.571 -1.313 -0.054
C -1.938 -1.445 1.236
C -1.362 -0.750 2.395
C -1.193 -1.433 3.601
C -0.650 -0.770 4.692
N -0.283 0.515 4.675
C -0.467 1.172 3.527
C -0.997 0.597 2.379
H 1.901 1.960 -5.049
H 2.927 0.551 -4.914
H 0.503 -0.060 -4.447
H 1.526 0.861 -1.713
H -0.874 -0.912 -2.601
H 0.180 -0.024 0.130
H -2.119 -1.895 -0.788
H -2.720 -2.158 1.465
H -1.470 -2.475 3.684
H -0.505 -1.293 5.628
H -0.183 2.216 3.528
H -1.150 1.201 1.496